Bond lengths and angles of NNCO[C@@H]1NCO[C@H]2SCO[C@@]12S(=O)(=O)c1ncc[nH]1 (calculated, gas phase, atoms numbered as in the SMILES, hydrogens last)

bond: length (Å)
N1-N2: 1.429
N2-C3: 1.420
C3-O4: 1.442
O4-C5: 1.399
C5-N6: 1.445
N6-C7: 1.432
C7-O8: 1.431
O8-C9: 1.410
C9-S10: 1.793
S10-C11: 1.816
C11-O12: 1.429
O12-C13: 1.392
C13-S14: 1.859
S14=O15: 1.438
S14=O16: 1.433
S14-C17: 1.759
C17:N18: 1.313
N18:C19: 1.371
C19:C20: 1.374
C20:N21: 1.363
C13-C5: 1.543
N21:C17: 1.356
C13-C9: 1.534

angle: value (degrees)
N1-N2-C3: 112.3
N2-C3-O4: 115.3
C3-O4-C5: 114.7
O4-C5-N6: 110.0
O4-C5-C13: 105.5
N6-C5-C13: 111.2
C5-N6-C7: 111.6
N6-C7-O8: 112.9
C7-O8-C9: 112.6
O8-C9-S10: 107.9
O8-C9-C13: 110.7
S10-C9-C13: 102.6
C9-S10-C11: 88.3
S10-C11-O12: 108.2